Distorted molecules, calculated forces (eV/Å, ±0.009) and positions (Å). Atoms in the order of the SMILES, hydrogens last

CC(=O)OCC(=O)C[C@H](O)B(O)O

Energy above the relaxed shape: 2.517 eV

C1: force (-0.005, -0.020, 0.021); at (1.792, -1.991, -3.050)
C2: force (0.137, -0.021, 0.051); at (1.481, -0.715, -2.335)
O3: force (-0.041, 0.003, -0.046); at (2.252, -0.051, -1.697)
O4: force (-0.080, 0.106, -0.141); at (0.178, -0.379, -2.498)
C5: force (0.146, -0.971, 0.574); at (-0.233, 0.726, -1.720)
C6: force (1.158, -6.645, 2.302); at (-0.404, 0.352, -0.260)
O7: force (-1.536, 8.646, -3.018); at (-0.153, -1.108, 0.254)
C8: force (0.229, -1.024, 0.038); at (-0.878, 1.457, 0.655)
C9: force (0.054, 0.066, 0.163); at (-0.636, 1.116, 2.118)
O10: force (-0.070, 0.046, -0.031); at (0.762, 1.102, 2.430)
B11: force (0.023, -0.254, -0.115); at (-1.211, -0.310, 2.518)
O12: force (-0.009, 0.094, 0.129); at (-0.481, -1.184, 3.251)
O13: force (-0.034, 0.061, 0.054); at (-2.516, -0.569, 2.218)
H14: force (0.001, 0.001, -0.010); at (1.434, -1.945, -4.075)
H15: force (0.003, 0.016, 0.008); at (1.269, -2.804, -2.549)
H16: force (-0.026, 0.015, -0.003); at (2.861, -2.169, -3.024)
H17: force (-0.063, -0.015, 0.059); at (-1.193, 1.048, -2.122)
H18: force (0.037, 0.016, 0.104); at (0.480, 1.547, -1.797)
H19: force (0.072, -0.073, -0.092); at (-0.402, 2.401, 0.376)
H20: force (-0.022, -0.053, -0.014); at (-1.953, 1.581, 0.484)
H21: force (0.009, 0.022, 0.000); at (-1.145, 1.870, 2.729)
H22: force (0.010, -0.003, 0.015); at (1.112, 1.991, 2.358)
H23: force (-0.019, -0.031, -0.021); at (0.421, -0.862, 3.340)
H24: force (0.027, 0.016, -0.026); at (-2.780, -1.442, 2.516)

C=C/C=C(/CC(C)=O)C(=O)[S@](C)=O

Energy above the relaxed shape: 4.335 eV

C1: force (-8.931, 4.994, 1.192); at (0.984, -4.021, 1.720)
C2: force (3.695, -0.019, -0.120); at (0.967, -2.882, 0.978)
C3: force (-3.923, -2.279, 1.365); at (0.021, -1.776, 1.018)
C4: force (3.521, -0.085, -0.701); at (-0.200, -0.676, 0.282)
C5: force (-0.871, -2.718, -3.367); at (-1.365, 0.209, 0.417)
C6: force (4.821, 1.015, 1.700); at (-1.088, 1.625, 0.393)
C7: force (4.982, 3.418, 5.989); at (-2.276, 2.498, 0.082)
O8: force (-5.615, -0.321, -1.669); at (0.158, 1.956, 0.707)
C9: force (-1.132, -1.349, 5.974); at (1.017, -0.269, -0.690)
O10: force (-0.369, 0.354, -1.254); at (2.145, -0.558, -0.320)
S11: force (-0.333, 0.338, -4.806); at (0.732, 0.549, -2.107)
C12: force (-6.435, 1.968, 3.253); at (2.006, 1.782, -1.994)
O13: force (0.758, -0.187, 1.214); at (-0.601, 1.179, -2.411)
H14: force (2.816, 0.538, -1.673); at (-0.050, -4.241, 2.381)
H15: force (4.665, -4.214, 0.042); at (1.642, -4.709, 1.799)
H16: force (-1.880, -0.151, 0.348); at (1.990, -2.686, 0.487)
H17: force (2.438, 0.810, -0.907); at (-0.980, -2.090, 1.629)
H18: force (-0.260, 1.104, 1.836); at (-1.839, -0.095, -0.620)
H19: force (-0.263, -0.031, 0.203); at (-2.026, -0.096, 1.214)
H20: force (-1.913, -1.753, -1.555); at (-1.754, 3.521, 0.503)
H21: force (-1.089, 0.151, -4.409); at (-2.403, 2.471, -0.895)
H22: force (-0.930, -0.443, 0.140); at (-3.077, 2.282, 0.742)
H23: force (0.720, -0.464, -0.887); at (1.578, 2.394, -1.127)
H24: force (0.360, 1.569, -2.993); at (1.881, 2.381, -2.794)
H25: force (5.171, -2.240, 1.084); at (2.849, 1.429, -1.680)

C#CCc1nccc([C@H]2CO2)n1

Energy above the relaxed shape: 10.843 eV

C1: force (20.384, 9.312, 22.467); at (-3.692, -1.612, -0.791)
C2: force (-4.048, -1.287, -8.442); at (-2.966, -1.407, 0.372)
C3: force (-5.891, 3.584, 3.428); at (-1.918, -1.048, 1.363)
C4: force (1.914, -6.424, -1.653); at (-0.949, 0.070, 1.129)
N5: force (-0.017, 2.113, 1.064); at (-1.054, 1.311, 1.307)
C6: force (2.617, -15.992, -2.945); at (0.025, 2.129, 1.012)
C7: force (1.121, 4.868, 1.691); at (1.005, 1.566, 0.167)
C8: force (-0.933, -0.687, 2.516); at (1.014, 0.168, -0.025)
C9: force (3.996, 2.101, -4.073); at (2.104, -0.412, -0.717)
C10: force (-6.714, 12.894, 12.450); at (2.643, -0.016, -2.132)
O11: force (-3.419, 0.213, -2.790); at (3.523, 0.171, -0.759)
N12: force (2.193, 6.091, -2.185); at (0.109, -0.750, 0.618)
H13: force (-14.944, -7.784, -13.695); at (-4.248, -1.910, -1.303)
H14: force (0.893, -0.856, -1.932); at (-2.586, -0.593, 2.291)
H15: force (1.265, -1.583, -0.006); at (-1.546, -1.850, 1.910)
H16: force (-3.493, 14.224, 0.889); at (-0.289, 2.937, 1.027)
H17: force (-1.995, -4.174, -0.198); at (1.842, 2.608, -0.047)
H18: force (-0.195, -4.316, 1.078); at (2.340, -1.367, -0.616)
H19: force (4.656, -9.263, -8.627); at (2.928, -0.619, -2.698)
H20: force (2.610, -3.031, 0.964); at (2.001, 1.027, -2.516)

CN(C)/C=C(/C1CC1)P(C)C

Energy above the relaxed shape: 4.672 eV

C1: force (1.032, 8.881, 0.909); at (3.054, 1.411, -0.787)
N2: force (1.295, -3.843, -0.747); at (1.619, 1.490, -1.005)
C3: force (-4.901, -1.094, 2.450); at (1.418, 0.920, -2.378)
C4: force (-5.177, 0.621, 1.136); at (1.096, 0.658, 0.013)
C5: force (4.060, -0.625, -0.050); at (-0.224, 0.097, 0.237)
C6: force (-3.249, 2.914, -3.881); at (-0.587, -0.320, 1.674)
C7: force (-0.591, -2.690, -1.985); at (-0.361, -1.615, 2.322)
C8: force (0.464, 3.021, 5.993); at (0.337, -0.455, 2.718)
P9: force (-1.629, 1.198, -0.046); at (-1.221, -0.508, -1.120)
C10: force (2.628, 0.207, -2.747); at (-2.828, 0.652, -0.762)
C11: force (-9.294, 9.037, 0.476); at (-1.891, -2.142, -0.560)
H12: force (1.034, -2.641, -0.994); at (3.619, 0.570, -0.883)
H13: force (-0.704, -0.912, -1.900); at (3.324, 1.847, 0.279)
H14: force (-0.497, -3.531, 1.898); at (3.459, 2.457, -1.525)
H15: force (-0.045, 1.990, 0.256); at (1.527, -0.225, -2.497)
H16: force (2.750, 1.728, -2.513); at (1.896, 1.509, -3.024)
H17: force (1.117, -1.453, -0.068); at (0.345, 1.283, -2.574)
H18: force (0.979, -0.101, 0.942); at (1.440, 1.034, 0.941)
H19: force (0.630, -0.506, 0.723); at (-1.574, 0.174, 1.797)
H20: force (-0.470, -0.333, 0.807); at (-1.183, -1.995, 2.863)
H21: force (0.466, -0.550, 0.007); at (0.094, -2.319, 1.662)
H22: force (2.373, -0.254, -0.624); at (1.317, -0.216, 2.540)
H23: force (0.195, -0.649, -1.866); at (0.083, -0.034, 3.768)
H24: force (-0.458, -0.410, 0.009); at (-3.558, 0.419, -1.521)
H25: force (-0.699, -0.096, 1.648); at (-3.166, 0.518, 0.211)
H26: force (-0.053, -1.132, 0.681); at (-2.537, 1.716, -1.011)
H27: force (1.180, -0.262, -1.914); at (-2.489, -1.998, 0.458)
H28: force (1.012, -1.057, 0.652); at (-2.712, -2.202, -1.330)
H29: force (6.553, -7.458, 0.748); at (-1.280, -2.801, -0.410)